# Computed conformers of N#C[P@@H]Cc1ccc(C#N)cc1 (isolated molecules, atoms numbered as in the SMILES, hydrogens last, machine-learned potential, ±0.1 kcal/mol)

conformer: shape | ΔE (kcal/mol)
- 1: C2-P3-C4-C5 55°; P3-C4-C5-C6 88° | 0.00
- 2: C2-P3-C4-C5 -74°; P3-C4-C5-C6 92° | 0.42
- 3: C2-P3-C4-C5 167°; P3-C4-C5-C6 84° | 0.76